Enthalpies of isomers, computed (isolated molecules, 298.15 K):

C7H9NO4 (±0.5 kcal/mol):

isomer,ΔH relative to the lowest isomer listed (kcal/mol)
CC(=O)N1C[C@H](C(=O)O)CC1=O,0.0
CC(=O)[C@H]1CC(=O)N(C(=O)O)C1,1.7
CC(=O)[C@H]1C[C@H](C(N)=O)OC1=O,11.0
C=CO[C@H](/C=C\C(N)=O)C(=O)O,42.3
COC(=O)CC(=O)/N=C/[C@H]1CO1,69.1
C#CCC(=O)O[C@H](C)C[N+](=O)[O-],127.2

C9H13NO (±0.2 kcal/mol):

isomer,ΔH relative to the lowest isomer listed (kcal/mol)
CC(=O)[C@H]1CC[C@@H](CC#N)C1,0.0
CC(=O)[C@H]1CC[C@H](CC#N)C1,0.2

C11H10N2O3 (±0.7 kcal/mol):

isomer,ΔH relative to the lowest isomer listed (kcal/mol)
CC(=O)Nc1cc2ccc(C(N)=O)cc2o1,0.0
CC(=O)Nc1ccc2cc(C(N)=O)oc2c1,0.4
COC(=O)c1ccc(C#N)c(NC(C)=O)c1,8.1
COC(=O)c1cc(-c2ccc(N)cc2)on1,46.5
CC(=O)Nc1cc(Oc2ccccc2)on1,53.0

C10H14O2S (±0.2 kcal/mol):

isomer,ΔH relative to the lowest isomer listed (kcal/mol)
C=C[C@H](S/C=C\C(=O)OC)C1CC1,0.0
C=C[C@H](S/C=C/C(=O)OC)C1CC1,0.7

C13H15NO (±0.2 kcal/mol):

isomer,ΔH relative to the lowest isomer listed (kcal/mol)
CC(=O)/C=C/[C@H]1C[C@H]1c1ccc(N)cc1,0.0
CC(=O)/C=C/[C@H]1C[C@@H]1c1ccc(N)cc1,0.1
CC(=O)/C=C\[C@H]1C[C@@H]1c1ccc(N)cc1,2.0
CC(=O)/C=C\[C@H]1C[C@H]1c1ccc(N)cc1,2.3

C10H10ClN (±0.2 kcal/mol):

isomer,ΔH relative to the lowest isomer listed (kcal/mol)
C=C/C=N/Cc1ccc(Cl)cc1,0.0
C=C/C=N\Cc1ccc(Cl)cc1,3.4

C12H19ClSi (±0.6 kcal/mol):

isomer,ΔH relative to the lowest isomer listed (kcal/mol)
C[Si](C)(C)[C@H](Cl)CCc1ccccc1,0.0
C[Si](C)(C)CC[C@H](Cl)c1ccccc1,0.4
C[Si](C)(C)CCCc1ccc(Cl)cc1,1.6
CC(C)C[Si](C)(C)c1ccccc1Cl,2.2

C5H3F3N4O3 (±0.2 kcal/mol):

isomer,ΔH relative to the lowest isomer listed (kcal/mol)
O=[N+]([O-])c1n[nH]nc1/C=C/OC(F)(F)F,0.0
O=[N+]([O-])c1n[nH]nc1/C=C\OC(F)(F)F,1.0